**Conformers (computed, isolated molecules, atoms numbered as in the SMILES, hydrogens last, from a machine-learned potential, ±0.1 kcal/mol)**

CO/C=C\c1cccc(-c2ccc(N)cc2)c1:

{"conformer": "1", "shape": "C1-O2-C3-C4 -176°; C3-C4-C5-C6 -179°; C8-C9-C10-C11 -35°; C12-C13-N14-H28 28°", "relative_energy_kcal_per_mol": 0.00}
{"conformer": "2", "shape": "C1-O2-C3-C4 -175°; C3-C4-C5-C6 176°; C8-C9-C10-C11 37°; C12-C13-N14-H28 155°", "relative_energy_kcal_per_mol": 0.02}
{"conformer": "3", "shape": "C1-O2-C3-C4 177°; C3-C4-C5-C6 0°; C8-C9-C10-C11 -37°; C12-C13-N14-H28 -155°", "relative_energy_kcal_per_mol": 0.12}
{"conformer": "4", "shape": "C1-O2-C3-C4 -172°; C3-C4-C5-C6 -5°; C8-C9-C10-C11 -37°; C12-C13-N14-H28 -155°", "relative_energy_kcal_per_mol": 0.15}

CO/C=C\c1cccc(C#N)c1:

{"conformer": "1", "shape": "C1-O2-C3-C4 -175°; C3-C4-C5-C6 180°", "relative_energy_kcal_per_mol": 0.00}
{"conformer": "2", "shape": "C1-O2-C3-C4 -179°; C3-C4-C5-C6 -1°", "relative_energy_kcal_per_mol": 0.17}
{"conformer": "3", "shape": "C1-O2-C3-C4 0°; C3-C4-C5-C6 -92°", "relative_energy_kcal_per_mol": 5.29}

CO/C=C\c1cccc(C(C)(C)C)c1:

{"conformer": "1", "shape": "C1-O2-C3-C4 175°; C3-C4-C5-C6 180°; C8-C9-C10-C11 1°", "relative_energy_kcal_per_mol": 0.00}
{"conformer": "2", "shape": "C1-O2-C3-C4 179°; C3-C4-C5-C6 0°; C8-C9-C10-C11 -59°", "relative_energy_kcal_per_mol": 0.20}
{"conformer": "3", "shape": "C1-O2-C3-C4 177°; C3-C4-C5-C6 0°; C8-C9-C10-C11 -121°", "relative_energy_kcal_per_mol": 0.23}
{"conformer": "4", "shape": "C1-O2-C3-C4 29°; C3-C4-C5-C6 -136°; C8-C9-C10-C11 3°", "relative_energy_kcal_per_mol": 3.60}

CO/C=C\c1cccc(C(C)C)c1:

{"conformer": "1", "shape": "C1-O2-C3-C4 -177°; C3-C4-C5-C6 179°; C8-C9-C10-C11 118°", "relative_energy_kcal_per_mol": 0.00}
{"conformer": "2", "shape": "C1-O2-C3-C4 -176°; C3-C4-C5-C6 178°; C8-C9-C10-C11 -66°", "relative_energy_kcal_per_mol": 0.18}
{"conformer": "3", "shape": "C1-O2-C3-C4 -173°; C3-C4-C5-C6 -1°; C8-C9-C10-C11 -62°", "relative_energy_kcal_per_mol": 0.22}
{"conformer": "4", "shape": "C1-O2-C3-C4 -179°; C3-C4-C5-C6 1°; C8-C9-C10-C11 119°", "relative_energy_kcal_per_mol": 0.22}

CO/C=C/c1cccc(C2CCC2)c1:

{"conformer": "1", "shape": "C1-O2-C3-C4 1°; C3-C4-C5-C6 -156°; C8-C9-C10-C11 -123°", "relative_energy_kcal_per_mol": 0.00}
{"conformer": "2", "shape": "C1-O2-C3-C4 -1°; C3-C4-C5-C6 -21°; C8-C9-C10-C11 -130°", "relative_energy_kcal_per_mol": 0.00}
{"conformer": "3", "shape": "C1-O2-C3-C4 1°; C3-C4-C5-C6 22°; C8-C9-C10-C11 -53°", "relative_energy_kcal_per_mol": 0.01}
{"conformer": "4", "shape": "C1-O2-C3-C4 -1°; C3-C4-C5-C6 158°; C8-C9-C10-C11 -40°", "relative_energy_kcal_per_mol": 0.09}
{"conformer": "5", "shape": "C1-O2-C3-C4 2°; C3-C4-C5-C6 -158°; C8-C9-C10-C11 -80°", "relative_energy_kcal_per_mol": 1.54}

CO/C=C\c1cccc(C2CCC2)c1:

{"conformer": "1", "shape": "C1-O2-C3-C4 179°; C3-C4-C5-C6 -179°; C8-C9-C10-C11 134°", "relative_energy_kcal_per_mol": 0.00}
{"conformer": "2", "shape": "C1-O2-C3-C4 173°; C3-C4-C5-C6 3°; C8-C9-C10-C11 -53°", "relative_energy_kcal_per_mol": 0.22}
{"conformer": "3", "shape": "C1-O2-C3-C4 -176°; C3-C4-C5-C6 178°; C8-C9-C10-C11 -44°", "relative_energy_kcal_per_mol": 0.24}
{"conformer": "4", "shape": "C1-O2-C3-C4 177°; C3-C4-C5-C6 1°; C8-C9-C10-C11 -122°", "relative_energy_kcal_per_mol": 0.24}
{"conformer": "5", "shape": "C1-O2-C3-C4 -174°; C3-C4-C5-C6 -3°; C8-C9-C10-C11 -149°", "relative_energy_kcal_per_mol": 0.38}